A distorted molecule: computed positions (Å), displacements from the relaxed shape (Å), forces (meV/Å, ±9) and work on the way back, half of force times distance (meV); atoms in the order of the SMILES, hydrogens last

N#CC(=O)CCC(=O)Cl:

atom	x (Å)	y (Å)	z (Å)	dx (Å)	dy (Å)	dz (Å)	Fx (meV/Å)	Fy (meV/Å)	Fz (meV/Å)	work (meV)
N1	-2.376	-2.897	0.206	-0.055	0.069	-0.017	-393	-441	-301	2
C2	-1.617	-2.052	0.403	0.008	0.019	-0.054	-1181	-1905	441	35
C3	-0.784	-1.001	0.694	-0.029	-0.096	-0.015	5912	5909	3213	393
O4	-0.095	-0.764	1.772	0.099	0.017	0.005	-3148	-2068	-3557	182
C5	-0.661	0.122	-0.422	0.012	0.043	0.005	54	-3606	153	77
C6	0.395	1.164	-0.210	0.033	0.010	-0.043	-746	-3678	3277	101
C7	1.779	0.586	-0.258	0.022	-0.007	-0.036	789	-5349	-2437	-71
O8	2.067	-0.640	-0.653	0.009	-0.119	-0.157	-1305	6869	2353	599
Cl9	2.918	1.815	0.180	-0.071	0.001	0.031	495	-532	-57	19
H10	-0.384	-0.475	-1.310	0.073	0.000	0.032	-581	400	-25	22
H11	-1.699	0.390	-0.440	-0.033	-0.125	0.112	-422	1080	-710	100
H12	0.190	1.596	0.752	-0.037	-0.019	-0.058	551	26	932	37
H13	0.166	1.940	-0.780	-0.133	-0.010	0.128	-26	3293	-3282	225

Sum of the work: 1721 meV. Energy above the relaxed shape: 1844 meV